Effects of one substituent, calculated (isolated molecules, 298.15 K, ±0.5 kcal/mol)

**Addition of hydrogen cyanide to the carbonyl group with C#N**

substituent	molecule	product	reaction enthalpy (kcal/mol)
methoxy	C#Cc1cccc(C(=O)COC)c1	C#Cc1cccc(C(O)(C#N)COC)c1	-11.6
amino	C#Cc1cccc(C(=O)CN)c1	C#Cc1cccc(C(O)(C#N)CN)c1	-11.6
aminomethyl	C#Cc1cccc(C(=O)CCN)c1	C#Cc1cccc(C(O)(C#N)CCN)c1	-11.4
methoxycarbonyl	C#Cc1cccc(C(=O)CC(=O)OC)c1	C#Cc1cccc(C(O)(C#N)CC(=O)OC)c1	-11.3
nitro	C#Cc1cccc(C(=O)C[N+](=O)[O-])c1	C#Cc1cccc(C(O)(C#N)C[N+](=O)[O-])c1	-10.2
acetoxy	C#Cc1cccc(C(=O)COC(C)=O)c1	C#Cc1cccc(C(O)(C#N)COC(C)=O)c1	-10.1
phenyl	C#Cc1cccc(C(=O)Cc2ccccc2)c1	C#Cc1cccc(C(O)(C#N)Cc2ccccc2)c1	-9.9
methylsulfonyl	C#Cc1cccc(C(=O)CS(C)(=O)=O)c1	C#Cc1cccc(C(O)(C#N)CS(C)(=O)=O)c1	-9.8
vinyl	C#Cc1cccc(C(=O)CC=C)c1	C#Cc1cccc(C(O)(C#N)CC=C)c1	-9.7
ethynyl	C#CCC(=O)c1cccc(C#C)c1	C#CCC(O)(C#N)c1cccc(C#C)c1	-9.4
ethyl	C#Cc1cccc(C(=O)CCC)c1	C#Cc1cccc(C(O)(C#N)CCC)c1	-8.7
hydroxymethyl	C#Cc1cccc(C(=O)CCO)c1	C#Cc1cccc(C(O)(C#N)CCO)c1	-8.6
methyl	C#Cc1cccc(C(=O)CC)c1	C#Cc1cccc(C(O)(C#N)CC)c1	-8.6
hydroxy	C#Cc1cccc(C(=O)CO)c1	C#Cc1cccc(C(O)(C#N)CO)c1	-8.5
cyano	C#Cc1cccc(C(=O)CC#N)c1	C#Cc1cccc(C(O)(C#N)CC#N)c1	-8.4
methylthio	C#Cc1cccc(C(=O)CSC)c1	C#Cc1cccc(C(O)(C#N)CSC)c1	-8.0
H	C#Cc1cccc(C(C)=O)c1	C#Cc1cccc(C(C)(O)C#N)c1	-7.9
trifluoromethyl	C#Cc1cccc(C(=O)CC(F)(F)F)c1	C#Cc1cccc(C(O)(C#N)CC(F)(F)F)c1	-7.3
isopropyl	C#Cc1cccc(C(=O)CC(C)C)c1	C#Cc1cccc(C(O)(C#N)CC(C)C)c1	-7.2
tert-butyl	C#Cc1cccc(C(=O)CC(C)(C)C)c1	C#Cc1cccc(C(O)(C#N)CC(C)(C)C)c1	-6.4

**Bond dissociation enthalpy**

substituent	molecule	product	bond dissociation enthalpy (kcal/mol)
carboxy	O=C(O)CC(O)CCl	O=C(O)CC(O)[CH]Cl + [H]	98.1
mercapto	OC(CS)CCl	OC([CH]Cl)CS + [H]	98.3
methylthio	CSCC(O)CCl	CSCC(O)[CH]Cl + [H]	98.6
aminomethyl	NCCC(O)CCl	NCCC(O)[CH]Cl + [H]	98.8
bromo	OC(CCl)CBr	OC([CH]Cl)CBr + [H]	99.1
acetyl	CC(=O)CC(O)CCl	CC(=O)CC(O)[CH]Cl + [H]	99.1
peroxycarboxy	O=C(CC(O)CCl)OO	O=C(CC(O)[CH]Cl)OO + [H]	99.1
carbamoyl	NC(=O)CC(O)CCl	NC(=O)CC(O)[CH]Cl + [H]	99.1
dimethoxyphosphoryl	COP(=O)(CC(O)CCl)OC	COP(=O)(CC(O)[CH]Cl)OC + [H]	99.1
vinyl	C=CCC(O)CCl	C=CCC(O)[CH]Cl + [H]	99.2
phenyl	OC(CCl)Cc1ccccc1	OC([CH]Cl)Cc1ccccc1 + [H]	99.2
acetamido	CC(=O)NCC(O)CCl	CC(=O)NCC(O)[CH]Cl + [H]	99.4
H	CC(O)CCl	CC(O)[CH]Cl + [H]	99.4
ethyl	CCCC(O)CCl	CCCC(O)[CH]Cl + [H]	99.4
methylsulfonyloxy	CS(=O)(=O)OCC(O)CCl	CS(=O)(=O)OCC(O)[CH]Cl + [H]	99.4
hydroxymethyl	OCCC(O)CCl	OCCC(O)[CH]Cl + [H]	99.4
tert-butyl	CC(C)(C)CC(O)CCl	CC(C)(C)CC(O)[CH]Cl + [H]	99.5
trifluoromethyl	OC(CCl)CC(F)(F)F	OC([CH]Cl)CC(F)(F)F + [H]	99.6
methylsulfonyl	CS(=O)(=O)CC(O)CCl	CS(=O)(=O)CC(O)[CH]Cl + [H]	99.6
isopropyl	CC(C)CC(O)CCl	CC(C)CC(O)[CH]Cl + [H]	99.8

substituent	molecule	product	bond dissociation enthalpy (kcal/mol)
vinyl	C=CCC(=O)OCC(N)=O	[CH2]C=C + NC(=O)CO[C]=O	79.1
amino	NCC(=O)OCC(N)=O	[CH2]N + NC(=O)CO[C]=O	87.3
methylthio	CSCC(=O)OCC(N)=O	[CH2]SC + NC(=O)CO[C]=O	87.5
nitrosooxy	NC(=O)COC(=O)CON=O	NC(=O)CO[C]=O + [CH2]ON=O	88.5
chloro	NC(=O)COC(=O)CCl	NC(=O)CO[C]=O + [CH2]Cl	88.5
nitro	NC(=O)COC(=O)C[N+](=O)[O-]	NC(=O)CO[C]=O + [CH2][N+](=O)[O-]	89.7
acetyl	CC(=O)CC(=O)OCC(N)=O	[CH2]C(C)=O + NC(=O)CO[C]=O	90.0
acetamido	CC(=O)NCC(=O)OCC(N)=O	[CH2]NC(C)=O + NC(=O)CO[C]=O	90.4
bromo	NC(=O)COC(=O)CBr	NC(=O)CO[C]=O + [CH2]Br	90.4
methoxycarbonyl	COC(=O)CC(=O)OCC(N)=O	[CH2]C(=O)OC + NC(=O)CO[C]=O	91.2
cyclopropyl	NC(=O)COC(=O)CC1CC1	NC(=O)CO[C]=O + [CH2]C1CC1	91.3
fluoro	NC(=O)COC(=O)CF	NC(=O)CO[C]=O + [CH2]F	91.8
trifluoromethyl	NC(=O)COC(=O)CC(F)(F)F	NC(=O)CO[C]=O + [CH2]C(F)(F)F	93.3
acetoxy	CC(=O)OCC(=O)OCC(N)=O	[CH2]OC(C)=O + NC(=O)CO[C]=O	93.6
methyl	CCC(=O)OCC(N)=O	[CH2]C + NC(=O)CO[C]=O	94.2
ethyl	CCCC(=O)OCC(N)=O	[CH2]CC + NC(=O)CO[C]=O	94.6
isopropyl	CC(C)CC(=O)OCC(N)=O	[CH2]C(C)C + NC(=O)CO[C]=O	94.9
H	CC(=O)OCC(N)=O	[CH3] + NC(=O)CO[C]=O	95.0
dimethoxyphosphoryloxy	COP(=O)(OC)OCC(=O)OCC(N)=O	[CH2]OP(=O)(OC)OC + NC(=O)CO[C]=O	96.7
hydroxymethyl	NC(=O)COC(=O)CCO	NC(=O)CO[C]=O + [CH2]CO	96.9